Conformers, calculated (isolated molecules, atoms numbered as in the SMILES, hydrogens last, ±0.1 kcal/mol)

C[C@@H](O[C@@H]1CCC[C@@H](N(C)C(=O)c2cccnc2)C1)S(C)(=O)=O

conformer: shape | ΔE (kcal/mol)
- 1: C1-C2-O3-C4 -110°; C2-O3-C4-C5 -65°; C7-C8-N9-C10 56°; C8-N9-C11-O12 159°; N9-C11-C13-C14 140° | 0.00
- 2: C1-C2-O3-C4 -116°; C2-O3-C4-C5 -80°; C7-C8-N9-C10 -137°; C8-N9-C11-O12 5°; N9-C11-C13-C14 45°; O3 on C4 axial; N9 on C8 equatorial | 0.25
- 3: C1-C2-O3-C4 -111°; C2-O3-C4-C5 -58°; C7-C8-N9-C10 73°; C8-N9-C11-O12 -155°; N9-C11-C13-C14 -145° | 1.21
- 4: C1-C2-O3-C4 44°; C2-O3-C4-C5 -102°; C7-C8-N9-C10 77°; C8-N9-C11-O12 3°; N9-C11-C13-C14 45° | 3.31

C[C@@H](OC1CCCCC1)N(C)C

- 1: C1-C2-O3-C4 -165°; C2-O3-C4-C5 86°; C1-C2-N10-C11 -52°; O3 on C4 equatorial | 0.00
- 2: C1-C2-O3-C4 -164°; C2-O3-C4-C5 -153°; C1-C2-N10-C11 75°; O3 on C4 axial | 0.28
- 3: C1-C2-O3-C4 -85°; C2-O3-C4-C5 -89°; C1-C2-N10-C11 -63°; O3 on C4 axial | 0.67
- 4: C1-C2-O3-C4 -168°; C2-O3-C4-C5 135°; C1-C2-N10-C11 76°; O3 on C4 axial | 0.68
- 5: C1-C2-O3-C4 -148°; C2-O3-C4-C5 164°; C1-C2-N10-C11 74°; O3 on C4 equatorial | 1.81

C[C@@H](O[C@@H]1CCCC[C@@H]1C(N)=O)c1ccccn1

- 1: C1-C2-O3-C4 -145°; C2-O3-C4-C5 -69°; C8-C9-C10-N11 -170°; C9-C10-N11-H33 -174°; C1-C2-C13-C14 -97°; O3 on C4 equatorial; C10 on C9 axial; hydrogen bond N11-H···O3 1.97 Å | 0.00
- 2: C1-C2-O3-C4 -95°; C2-O3-C4-C5 -84°; C8-C9-C10-N11 -175°; C9-C10-N11-H33 10°; C1-C2-C13-C14 -132°; O3 on C4 equatorial; C10 on C9 axial; hydrogen bond N11-H···O3 1.98 Å | 0.89
- 3: C1-C2-O3-C4 -178°; C2-O3-C4-C5 -128°; C8-C9-C10-N11 -2°; C9-C10-N11-H33 -175°; C1-C2-C13-C14 125°; O3 on C4 axial; C10 on C9 equatorial | 1.53
- 4: C1-C2-O3-C4 70°; C2-O3-C4-C5 -129°; C8-C9-C10-N11 146°; C9-C10-N11-H33 169°; C1-C2-C13-C14 -12°; O3 on C4 equatorial; C10 on C9 axial; hydrogen bond N11-H···N18 2.18 Å | 1.93
- 5: C1-C2-O3-C4 -89°; C2-O3-C4-C5 -81°; C8-C9-C10-N11 171°; C9-C10-N11-H33 11°; C1-C2-C13-C14 -109°; O3 on C4 axial; C10 on C9 equatorial | 2.60

C[C@@H](O[C@@H]1CCCC[C@H]1C(N)=O)c1ccccn1

- 1: C1-C2-O3-C4 -143°; C2-O3-C4-C5 -71°; C8-C9-C10-N11 -137°; C9-C10-N11-H33 -25°; C1-C2-C13-C14 -92°; O3 on C4 equatorial; C10 on C9 equatorial | 0.00
- 2: C1-C2-O3-C4 -87°; C2-O3-C4-C5 -91°; C8-C9-C10-N11 -127°; C9-C10-N11-H33 -21°; C1-C2-C13-C14 -115°; O3 on C4 equatorial; C10 on C9 equatorial | 0.09
- 3: C1-C2-O3-C4 -173°; C2-O3-C4-C5 -110°; C8-C9-C10-N11 -107°; C9-C10-N11-H33 -18°; C1-C2-C13-C14 130°; O3 on C4 equatorial; C10 on C9 equatorial | 0.68
- 4: C1-C2-O3-C4 -172°; C2-O3-C4-C5 29°; C8-C9-C10-N11 -142°; C9-C10-N11-H33 -168°; C1-C2-C13-C14 109°; O3 on C4 equatorial; C10 on C9 equatorial; hydrogen bond N11-H···N18 2.04 Å | 0.78
- 5: C1-C2-O3-C4 -57°; C2-O3-C4-C5 -75°; C8-C9-C10-N11 -179°; C9-C10-N11-H33 -16°; C1-C2-C13-C14 108°; O3 on C4 equatorial; C10 on C9 equatorial; hydrogen bond N11-H···O3 2.03 Å | 0.97

C[C@@H](O[C@@H]1CCCCCS1)S(C)(=O)=O

- 1: C1-C2-O3-C4 -146°; C2-O3-C4-C5 -160°; C1-C2-S11-C12 -62° | 0.00
- 2: C1-C2-O3-C4 -147°; C2-O3-C4-C5 -164°; C1-C2-S11-C12 -62° | 0.69
- 3: C1-C2-O3-C4 -148°; C2-O3-C4-C5 -165°; C1-C2-S11-C12 74° | 1.44
- 4: C1-C2-O3-C4 -150°; C2-O3-C4-C5 -162°; C1-C2-S11-C12 74° | 2.76
- 5: C1-C2-O3-C4 -148°; C2-O3-C4-C5 -159°; C1-C2-S11-C12 -62° | 2.83

C[C@@H](O[C@H]1CCCCCS1)S(C)(=O)=O

- 1: C1-C2-O3-C4 -82°; C2-O3-C4-C5 173°; C1-C2-S11-C12 -68° | 0.00
- 2: C1-C2-O3-C4 -98°; C2-O3-C4-C5 176°; C1-C2-S11-C12 -69° | 1.50
- 3: C1-C2-O3-C4 42°; C2-O3-C4-C5 142°; C1-C2-S11-C12 174° | 1.53
- 4: C1-C2-O3-C4 -161°; C2-O3-C4-C5 115°; C1-C2-S11-C12 -70° | 1.77
- 5: C1-C2-O3-C4 -121°; C2-O3-C4-C5 -77°; C1-C2-S11-C12 -67° | 1.97